Electron affinities of radicals (calculated, isolated molecules, 298.15 K, ±1.9 kJ/mol):

radical: anion, electron affinity (kJ/mol)
[O]CCOC[N+](=O)[O-]: O=[N+]([O-])COCC[O-], 258.8